## Enthalpies of isomers, calculated (gas phase, 298.15 K)

### C8H11NO3 (±0.2 kcal/mol)

isomer: ΔH relative to the lowest isomer listed (kcal/mol)
O=C[C@@H](/C=C/C1CCC1)[N+](=O)[O-]: 0.0
O=C[C@@H](/C=C\C1CCC1)[N+](=O)[O-]: 0.9

### C8H13B2N5O7S (±0.3 kcal/mol)

N[C@@H]1ON[C@H](B(O)O)[C@@H]1C(=O)N(B(O)O)c1csnc1/C=N/O: 0.0
N[C@@H]1ON[C@@H](B(O)O)[C@@H]1C(=O)N(B(O)O)c1csnc1/C=N/O: 1.0
N[C@@H]1ON[C@@H](B(O)O)[C@H]1C(=O)N(B(O)O)c1csnc1/C=N/O: 2.2
N[C@@H]1ON[C@@H](B(O)O)[C@H]1C(=O)N(B(O)O)c1csnc1/C=N\O: 7.8

### C13H17BrN6O (±0.3 kcal/mol)

C#C[C@@H]1[C@H](C(=O)Nc2nnc[nH]2)C[C@@H]2CCN[C@@]21[C@H](N)Br: 0.0
C#C[C@@H]1[C@@H](C(=O)Nc2nnc[nH]2)C[C@H]2CCN[C@]21[C@@H](N)Br: 4.6
C#C[C@@H]1[C@@H](C(=O)Nc2nnc[nH]2)C[C@H]2CCN[C@]21[C@H](N)Br: 6.5
C#C[C@@H]1[C@@H](C(=O)Nc2nnc[nH]2)C[C@@H]2CCN[C@]21[C@@H](N)Br: 21.5

### C11H12O2S (±0.6 kcal/mol)

CC(=O)C/C=C/C(=O)Cc1cccs1: 0.0
CS(=O)(=O)CC=C=Cc1ccccc1: 21.3
Cc1ccc(C=C=CS(C)(=O)=O)cc1: 22.7
CS(=O)(=O)C=C=CCc1ccccc1: 25.6
CC#C[C@@H](O)CC(=O)Cc1cccs1: 26.9
COc1ccc(C=C=C[S@@](C)=O)cc1: 45.7
C[S@@](=O)CC=C=COc1ccccc1: 47.5
C[S@@](=O)C=C=CCOc1ccccc1: 49.1

### C7H9ClO3 (±0.5 kcal/mol)

C=C[C@@H](C=O)OC(=O)CCCl: 0.0
C=C(Cl)CO/C=C\CC(=O)O: 5.3
C=C[C@@H](OC(=O)CCl)[C@@H]1CO1: 25.5

### C6H11NSi (±0.18 kcal/mol)

N#CC[C@@H]1CC[C@H]1[SiH3]: 0.0
N#CC[C@@H]1CC[C@@H]1[SiH3]: 1.2

### C5H10N2O (±0.4 kcal/mol)

N#CCC[C@@H](O)CN: 0.0
N#CC[C@@H](CN)CO: 2.6

### C9H12O2 (±0.5 kcal/mol)

O=C(O)C=C=CCC1CCC1: 0.0
C#CC[C@@](O)(CC#CC)OC: 39.7